Conformers of N#C[C@H]1CCC=C[C@@H]1Br, calculated (gas phase, atoms numbered as in the SMILES, hydrogens last, machine-learned potential, ±0.1 kcal/mol)

conformer: shape; relative energy (kcal/mol)
1: differs in other angles; 0.00
2: differs in other angles; 1.23